Computed electron affinities of radicals (isolated molecules, 298.15 K, from a machine-learned potential, ±0.03 eV)

{"radical": "C#CNC#CC1CNCC([C](N)C(=O)OC)C1", "anion": "C#CNC#CC1CNCC([C-](N)C(=O)OC)C1", "electron_affinity_ev": 1.104}
{"radical": "C#CNC#CC1C[N]CC(C(N)C(=O)OC)C1", "anion": "C#CNC#CC1C[N-]CC(C(N)C(=O)OC)C1", "electron_affinity_ev": 1.176}
{"radical": "C#CNC#CC1CNCC(C([NH])C(=O)OC)C1", "anion": "C#CNC#CC1CNCC(C([NH-])C(=O)OC)C1", "electron_affinity_ev": 1.331}
{"radical": "C#C[N]C#CC1CNCC(C(N)C(=O)OC)C1", "anion": "C#C[N-]C#CC1CNCC(C(N)C(=O)OC)C1", "electron_affinity_ev": 2.505}
{"radical": "[C]#CNC#CC1CNCC(C(N)C(=O)OC)C1", "anion": "[C-]#CNC#CC1CNCC(C(N)C(=O)OC)C1", "electron_affinity_ev": 2.789}
{"radical": "C#CNC(=Nc1nccs1)c1nsc(C[O])n1", "anion": "C#CNC(=Nc1nccs1)c1nsc(C[O-])n1", "electron_affinity_ev": 3.148}
{"radical": "[C]#CNC(=Nc1nccs1)c1nsc(CO)n1", "anion": "[C-]#CNC(=Nc1nccs1)c1nsc(CO)n1", "electron_affinity_ev": 3.194}
{"radical": "C#C[N]C(=Nc1nccs1)c1nsc(CO)n1", "anion": "C#C[N-]C(=Nc1nccs1)c1nsc(CO)n1", "electron_affinity_ev": 3.296}